Conformers of COCC=C=CP(C)C, calculated (isolated molecules, atoms numbered as in the SMILES, hydrogens last, ±0.1 kcal/mol)

conformer	shape	relative energy (kcal/mol)
1	C1-O2-C3-C4 -71°; O2-C3-C4-C5 119°; C5-C6-P7-C8 -12°	0.00
2	C1-O2-C3-C4 70°; O2-C3-C4-C5 -120°; C5-C6-P7-C8 -11°	0.05
3	C1-O2-C3-C4 -176°; O2-C3-C4-C5 -116°; C5-C6-P7-C8 -10°	0.39
4	C1-O2-C3-C4 177°; O2-C3-C4-C5 124°; C5-C6-P7-C8 10°	0.71
5	C1-O2-C3-C4 70°; O2-C3-C4-C5 -126°; C5-C6-P7-C8 -70°	0.88